## Computed proton affinities of Fc1ccnc(-c2ccccc2)c1 (gas phase, 298.15 K, ±2 kJ/mol)

ion formed: atom | proton affinity (kJ/mol)
- Fc1cc[nH+]c(-c2ccccc2)c1: N | 941.7